# Conformers of O=C1C[C@H]1CO (computed, gas phase, atoms numbered as in the SMILES, hydrogens last, from a machine-learned potential, ±0.4 kJ/mol)

conformer: shape | energy above the lowest (kJ/mol)
1: C3-C4-C5-O6 153°; C4-C5-O6-H12 -57° | 0.00
2: C3-C4-C5-O6 41°; C4-C5-O6-H12 73° | 0.31
3: C3-C4-C5-O6 -81°; C4-C5-O6-H12 56° | 1.24
4: C3-C4-C5-O6 -78°; C4-C5-O6-H12 -178° | 2.72
5: C3-C4-C5-O6 -72°; C4-C5-O6-H12 -65° | 2.95